Computed reaction energies (gas phase, 298.15 K, ±0.03 eV)

| reaction | type | reaction enthalpy (eV) | Gibbs energy of reaction (eV) |
| --- | --- | --- | --- |
| COCC1CN1P(C)C + chlorine, ClCl → COCC1(Cl)CN1P(C)C + hydrogen chloride, Cl | chlorination of a saturated carbon | -1.258 | -1.216 |
| COCC1CN1P(C)C + chlorine, ClCl → CP(C)N1CC1COCCl + hydrogen chloride, Cl | chlorination of a saturated carbon | -1.412 | -1.372 |
| COCC1CN1P(C)C + methane, C → CC1CN1P(C)C + dimethyl ether, COC | exchange of groups with methane | 0.219 | 0.153 |